Calculated conformers of CO[C@@H]1C[C@@H]1C#C[C@@H]1C[C@@H]2C[C@@H](F)[C@H]([N+](=O)[O-])C[C@H]21 (isolated molecules, atoms numbered as in the SMILES, hydrogens last, ±0.1 kcal/mol):

conformer  shape                                                                                                                  ΔE (kcal/mol)
1          C1-O2-C3-C4 -81°; C12-C14-N15-O16 -9°; C9 on C10 equatorial; F13 on C12 axial; N15 on C14 axial; C8 on C19 equatorial  0.00
2          C1-O2-C3-C4 153°; C12-C14-N15-O16 125°                                                                                 2.42
3          C1-O2-C3-C4 153°; C12-C14-N15-O16 128°                                                                                 2.74
4          C1-O2-C3-C4 154°; C12-C14-N15-O16 127°                                                                                 2.74
5          C1-O2-C3-C4 154°; C12-C14-N15-O16 127°                                                                                 2.74